Geometry (calculated, gas phase, Å, at the energy minimum)

23
C7H14O2
H -1.9807 0.7100 0.2999
H 1.0604 -1.9016 -2.5848
H 0.9999 -3.9705 -1.1736
C 0.9716 -1.8484 -1.4941
C -0.8921 0.7514 0.1721
H 0.7303 2.1039 0.5060
H -0.7523 2.8595 -0.0693
C -0.7432 2.4106 2.0188
C 1.5392 -3.0850 -0.8439
H -0.4537 -0.0472 0.7749
C -1.0332 -0.6480 -1.7035
C 0.1207 2.5541 3.0222
O -0.4032 -1.7599 -1.1433
H 1.1869 2.4629 2.8590
H 2.5901 -3.1983 -1.1055
H -2.0971 -0.7758 -1.4898
H 1.4976 -0.9517 -1.1597
O -0.5699 0.5698 -1.1977
C -0.3553 2.1003 0.6075
H -1.8050 2.5091 2.2196
H 1.4569 -3.0145 0.2390
H -0.2123 2.7712 4.0267
H -0.8560 -0.6017 -2.7806
SMILES: C=CCCOCOCC

40
C13H20N2O4S
C 1.5531 -0.5402 -0.5036
O 3.6171 2.6391 -2.1586
C -0.5255 0.5992 -1.0159
H -1.1785 -2.6748 -1.6565
C -1.1814 -0.9370 2.9585
H -1.6053 0.6407 -1.0013
H 4.0479 3.8971 -3.7530
H -2.5672 -0.9905 -0.2309
C 2.3246 -1.6791 0.1007
S -3.5289 0.1687 2.1098
H 3.2824 -1.3252 0.4768
H 4.1446 4.6464 -2.1527
H 0.4758 -2.9986 -1.1217
C 0.1452 -0.5124 -0.4939
C 2.2393 0.5347 -1.0581
H -1.4015 0.5650 1.4288
H -0.3400 2.5224 -1.9622
C 0.1771 1.6646 -1.5576
H -0.8819 -3.6577 -0.2056
H 3.3201 0.5270 -1.0580
C -1.8963 -1.3491 0.5584
N -4.3064 -1.2308 2.5114
H 5.3863 3.4635 -2.6521
C 1.5671 1.6339 -1.5883
O 1.7383 3.7700 -2.6317
H -0.1605 -1.2001 2.6899
H -1.6876 -1.8397 3.3012
H 1.7650 -2.1322 0.9171
H -2.2981 -2.2987 0.9146
C 2.2815 2.7923 -2.1779
O -3.4650 0.9866 3.2792
H -1.1640 -0.2103 3.7663
H -5.0959 -1.3838 1.9003
H 2.5313 -2.4615 -0.6314
N -0.5494 -1.6145 0.0770
C 4.3403 3.7392 -2.7183
C -0.5339 -2.7982 -0.7768
O -4.1219 0.6461 0.8987
H -4.5714 -1.2304 3.4861
C -1.8764 -0.3716 1.7314
SMILES: COC(=O)c1ccc(N(C)C[C@H](C)S(N)(=O)=O)c(C)c1

25
C7H14O4
H -2.4394 2.9780 -2.8264
C -2.4402 1.8942 -2.7529
H -0.4128 1.8079 0.6836
H 0.0789 -0.1588 2.0851
C -0.5205 1.8439 -1.4398
O -1.7939 1.4801 -1.5403
O 1.4739 1.7612 -0.1546
O 0.7268 -0.7303 -1.1638
H 0.5590 -2.1784 3.6007
H 2.1501 -2.3331 2.8645
H -3.4515 1.5122 -2.6862
C 0.6242 -0.6485 1.2723
C 0.0564 -0.1635 -0.0517
H -0.5086 -2.4684 1.3493
H 1.5828 2.3281 -0.9298
H -1.9232 1.4731 -3.6102
H 1.6643 -0.3211 1.3495
H 1.6071 -0.3400 -1.1712
C 1.1036 -2.6234 2.7673
C 0.1243 1.3592 -0.1581
O 0.0735 2.5007 -2.2604
C 0.5361 -2.1585 1.4342
H 1.0465 -3.7061 2.8695
H -0.9856 -0.4714 -0.1426
H 1.0680 -2.6369 0.6121
SMILES: CCC[C@H](O)[C@@H](O)C(=O)OC

45
C17H25NO2
H 4.8474 1.2495 4.2062
H 1.0133 -1.1486 -1.2336
H -1.1453 -1.2284 -5.2804
C -2.1199 -1.5596 -4.9213
H 3.6959 -0.9130 1.7376
H -3.5516 0.6032 -5.6646
H -4.6624 -0.3267 -2.9473
O 2.1967 -0.6737 0.5599
H 1.6872 -1.3244 3.5051
C -1.9083 -0.2628 -2.7594
C -4.1337 -1.0508 -3.5666
C 1.2910 -0.3185 3.6525
H -4.7479 -1.2548 -4.4450
C 0.0754 -0.6433 -1.3853
H 1.1938 1.1622 5.2074
H -3.4250 1.5430 -4.1772
N 0.3112 0.5901 0.7417
C -2.9368 0.7779 -4.7802
H -2.7619 -1.7118 -5.7892
C 3.4110 0.7010 2.7306
H 0.2065 -0.3730 3.5373
C -1.5999 0.9189 -0.6602
O 4.0343 -0.5578 2.5710
H 1.4771 1.6087 2.7179
H -1.9968 -2.5220 -4.4239
H -0.3070 -1.6132 -3.2319
H 3.6255 -0.6781 5.1289
H 3.4139 0.7084 6.1890
C 1.5030 0.1108 1.1944
C -2.7588 -0.5270 -3.9961
H -1.9653 1.6344 0.0669
C -0.3817 0.2709 -0.4426
H -4.0325 -1.9739 -2.9955
H 3.7896 1.4035 1.9783
H -1.9714 1.1676 -5.1038
C 3.7615 1.2067 4.1201
H 3.3820 2.2266 4.2301
C 1.8856 0.6013 2.5779
C 3.1705 0.3103 5.2033
C 1.6590 0.1842 5.0450
C -2.3445 0.6543 -1.7958
C -0.6912 -0.8956 -2.5225
H -3.2836 1.1744 -1.9287
H -0.1577 1.2382 1.3508
H 1.2517 -0.4895 5.7997
SMILES: CC(C)(C)c1ccc(NC(=O)[C@H]2CCCC[C@H]2O)cc1

45
C17H25NO2
H 0.6581 -3.8230 -1.6510
O -0.0611 -2.3934 -0.2182
C 2.2759 -3.7666 -0.6269
H 5.1119 -2.3307 1.6794
C -3.0614 4.8196 0.0317
C 3.6720 -4.3445 -0.7429
H 2.8356 -1.8088 -1.2614
C -2.5534 1.0181 0.0950
C -4.5418 3.0810 -0.9331
H -4.1097 3.2253 -1.9235
H 5.5071 -4.4387 0.3891
H -1.7312 -0.9676 0.0499
H 3.5919 -5.4188 -0.9065
C -1.0212 2.8164 -0.1887
C 4.5538 -2.5375 0.7654
H -3.9282 5.4710 0.1444
H 1.7707 -4.2178 0.2353
H -2.3394 5.0893 0.8029
H -5.3907 3.7581 -0.8260
C -1.5287 0.0875 -0.0160
H 1.7759 0.1392 -0.4234
H -4.5228 2.1598 1.6650
H -0.7874 3.8678 -0.2625
H -4.9163 2.0598 -0.8741
C -0.2218 0.5342 -0.2149
C 3.1512 -1.9485 0.8688
H 2.6332 -2.3761 1.7322
H -3.5564 0.6440 0.2521
H 3.2047 -0.8715 1.0384
N 0.8884 -0.3236 -0.3252
C -3.5036 3.3639 0.1580
O 1.5722 -4.0787 -1.8136
H 4.0533 -4.5380 1.3644
C 0.0189 1.9028 -0.3022
H -3.4340 3.3783 2.3289
C -4.1522 3.1757 1.5340
C 4.4995 -4.0377 0.5000
C -2.3350 2.3961 0.0151
H -2.6179 5.0208 -0.9440
H 5.0874 -2.0457 -0.0534
C 2.3376 -2.2590 -0.3949
H 4.1493 -3.9181 -1.6297
H 1.0293 2.2612 -0.4598
C 0.9311 -1.6853 -0.3063
H -4.9945 3.8600 1.6480
SMILES: CC(C)(C)c1ccc(NC(=O)[C@H]2CCCC[C@@H]2O)cc1

24
C8H15N
H -1.6594 1.7674 1.0594
C -0.0008 0.3363 -1.3999
C -0.1484 -0.2686 -0.0481
C -0.5482 -1.5344 0.1428
N 0.1054 0.5722 1.0776
H 1.6375 1.1750 -2.6631
H 0.2204 -1.5752 -2.5059
H -0.8663 1.5679 2.6323
H 2.1256 -0.2481 -1.6287
C 1.0457 1.6550 0.8560
H -0.0905 -1.6429 2.2235
H -0.3172 -0.1724 -3.5322
H 1.2664 2.1191 1.8165
C -0.6568 -2.1978 1.4779
C 0.1707 -0.5048 -2.6290
H -1.7758 0.2256 1.9285
H 0.6665 2.4353 0.1820
H -1.6942 -2.2578 1.8160
C 1.3298 0.2982 -2.1134
H -0.5583 1.2552 -1.5408
C -1.1157 1.0587 1.7015
H -0.2791 -3.2192 1.4325
H -0.8300 -2.1108 -0.7281
H 1.9727 1.2662 0.4425
SMILES: C/C=C(/C1CC1)N(C)C